## Calculated bond strengths (isolated molecules, 298.15 K, some bonds left out, from a machine-learned potential, ±1.8 kJ/mol)

### CCC(Br)COC

bond	radicals formed	bond dissociation enthalpy (kJ/mol)
C-H	[CH2]CC(Br)COC + hydrogen atom, [H]	426
C-H	CC[C](Br)COC + hydrogen atom, [H]	410
C-H	[CH2]OCC(Br)CC + hydrogen atom, [H]	405
C-H	C[CH]C(Br)COC + hydrogen atom, [H]	403
C-H	CCC(Br)[CH]OC + hydrogen atom, [H]	384
C-C	ethyl radical, [CH2]C + COC[CH]Br	378
C-C	methyl radical, [CH3] + [CH2]C(Br)COC	371
C-C	CC[CH]Br + [CH2]OC	361
C-O	[CH2]C(Br)CC + methoxy radical, C[O]	350
C-O	CCC(Br)C[O] + methyl radical, [CH3]	349
C-Br	CC[CH]COC + bromine atom, [Br]	303

### CCC(Br)N(C)C

bond	radicals formed	bond dissociation enthalpy (kJ/mol)
C-H	[CH2]CC(Br)N(C)C + hydrogen atom, [H]	425
C-H	CC[C](Br)N(C)C + hydrogen atom, [H]	408
C-H	[CH2]N(C)C(Br)CC + hydrogen atom, [H]	393
C-C	ethyl radical, [CH2]C + CN(C)[CH]Br	370
C-N	CC[CH]Br + C[N]C	358
C-N	CCC(Br)[N]C + methyl radical, [CH3]	348
C-Br	CC[CH]N(C)C + bromine atom, [Br]	298

### CCC(Br)S(C)(=O)=O

bond	radicals formed	bond dissociation enthalpy (kJ/mol)
C-H	[CH2]S(=O)(=O)C(Br)CC + hydrogen atom, [H]	439
C-H	[CH2]CC(Br)S(C)(=O)=O + hydrogen atom, [H]	427
C-H	C[CH]C(Br)S(C)(=O)=O + hydrogen atom, [H]	409
C-H	CC[C](Br)S(C)(=O)=O + hydrogen atom, [H]	405
C-C	ethyl radical, [CH2]C + CS(=O)(=O)[CH]Br	377
C-C	methyl radical, [CH3] + [CH2]C(Br)S(C)(=O)=O	374
C-S	CCC(Br)[S](=O)=O + methyl radical, [CH3]	306
C-Br	CC[CH]S(C)(=O)=O + bromine atom, [Br]	286
C-S	CC[CH]Br + C[S](=O)=O	283

### CCC(Br)SC

bond	radicals formed	bond dissociation enthalpy (kJ/mol)
C-H	[CH2]CC(Br)SC + hydrogen atom, [H]	426
C-H	C[CH]C(Br)SC + hydrogen atom, [H]	402
C-H	[CH2]SC(Br)CC + hydrogen atom, [H]	399
C-H	CC[C](Br)SC + hydrogen atom, [H]	386
C-C	methyl radical, [CH3] + [CH2]C(Br)SC	369
C-C	ethyl radical, [CH2]C + CS[CH]Br	349
C-S	CCC([S])Br + methyl radical, [CH3]	316
C-S	CC[CH]Br + C[S]	301
C-Br	CC[CH]SC + bromine atom, [Br]	270

### CCC(N)Br

bond	radicals formed	bond dissociation enthalpy (kJ/mol)
N-H	CCC([NH])Br + hydrogen atom, [H]	434
C-H	[CH2]CC(N)Br + hydrogen atom, [H]	425
C-H	CC[C](N)Br + hydrogen atom, [H]	402
C-N	CC[CH]Br + amino radical, [NH2]	379
C-C	ethyl radical, [CH2]C + N[CH]Br	370
C-Br	CC[CH]N + bromine atom, [Br]	293

### CCC(S)Br

bond	radicals formed	bond dissociation enthalpy (kJ/mol)
C-H	[CH2]CC(S)Br + hydrogen atom, [H]	427
C-H	C[CH]C(S)Br + hydrogen atom, [H]	402
C-H	CC[C](S)Br + hydrogen atom, [H]	388
C-C	methyl radical, [CH3] + [CH2]C(S)Br	370
S-H	CCC([S])Br + hydrogen atom, [H]	365
C-C	ethyl radical, [CH2]C + S[CH]Br	352
C-S	CC[CH]Br + sulfanyl radical, [SH]	301
C-Br	CC[CH]S + bromine atom, [Br]	267

### CCCCCBr

bond	radicals formed	bond dissociation enthalpy (kJ/mol)
C-H	[CH2]CCCCBr + hydrogen atom, [H]	425
C-H	CC[CH]CCBr + hydrogen atom, [H]	415
C-H	CCCC[CH]Br + hydrogen atom, [H]	413
C-H	C[CH]CCCBr + hydrogen atom, [H]	412
C-H	CCC[CH]CBr + hydrogen atom, [H]	401
C-C	[CH2]CCC + [CH2]Br	376
C-C	methyl radical, [CH3] + [CH2]CCCBr	374
C-C	ethyl radical, [CH2]C + [CH2]CCBr	372
C-C	[CH2]CC + [CH2]CBr	365
C-Br	[CH2]CCCC + bromine atom, [Br]	299

### CN(C)CCCBr

bond	radicals formed	bond dissociation enthalpy (kJ/mol)
C-H	CN(C)CC[CH]Br + hydrogen atom, [H]	415
C-H	CN(C)C[CH]CBr + hydrogen atom, [H]	402
C-H	[CH2]N(C)CCCBr + hydrogen atom, [H]	390
C-H	CN(C)[CH]CCBr + hydrogen atom, [H]	384
C-C	[CH2]CN(C)C + [CH2]Br	378
C-N	C[N]C + [CH2]CCBr	335
C-C	[CH2]N(C)C + [CH2]CBr	334
C-N	methyl radical, [CH3] + C[N]CCCBr	325
C-Br	[CH2]CCN(C)C + bromine atom, [Br]	301